# Calculated reaction enthalpies from bond strengths (gas phase, 298.15 K, bond dissociation enthalpies in kJ/mol, from a machine-learned potential, ±3 kJ/mol)

O=C(O)c1ccc2ccc(Cl)cc2n1 + ammonia, N → NCl + O=C(O)c1ccc2ccccc2n1; broken Cl-C in O=C(O)c1ccc2ccc(Cl)cc2n1 403.9, N-H in ammonia, N 448.6; formed Cl-N in NCl 256.4, C-H in O=C(O)c1ccc2ccccc2n1 473.3; ΔH 852.5 - 729.7 = 122.8 kJ/mol